Computed bonds broken and formed (isolated molecules, 298.15 K, bond dissociation enthalpies in kJ/mol, ±2 kJ/mol):

[N-]=[N+]=CC(=O)CC(N)=O + N -> [N-]=[N+]=CN + NC(=O)CC=O; broken C-C in [N-]=[N+]=CC(=O)CC(N)=O 381.7, N-H in N 448.6; formed C-N in [N-]=[N+]=CN 337.4, C-H in NC(=O)CC=O 377.2; ΔH 830.3 - 714.6 = 115.7 kJ/mol

N#CCC(=O)C=O + O -> O=CC(=O)CO + C#N; broken C-C in N#CCC(=O)C=O 456.2, O-H in O 496.4; formed C-O in O=CC(=O)CO 363.6, C-H in C#N 528.3; ΔH 952.6 - 891.9 = 60.7 kJ/mol

CC(=O)NC(C(C)=O)c1ccccc1 + S -> CC(=O)C(S)c1ccccc1 + CC(N)=O; broken C-N in CC(=O)NC(C(C)=O)c1ccccc1 340.2, S-H in S 380.5; formed C-S in CC(=O)C(S)c1ccccc1 239.7, N-H in CC(N)=O 466.9; ΔH 720.7 - 706.6 = 14.1 kJ/mol